## Electron affinities of radicals, calculated (gas phase, 298.15 K, ±2 kJ/mol)

radical: anion | electron affinity (kJ/mol)
[NH]C(=O)CNC(=O)OCC(F)(F)F: [NH-]C(=O)CNC(=O)OCC(F)(F)F | 347
NC(=O)[CH]NC(=O)OCC(F)(F)F: NC(=O)[CH-]NC(=O)OCC(F)(F)F | 168
NC(=O)C[N]C(=O)OCC(F)(F)F: NC(=O)C[N-]C(=O)OCC(F)(F)F | 354
CCC([O])CNC(C)=O: CCC([O-])CNC(C)=O | 252
CCC(O)C[N]C(C)=O: CCC(O)C[N-]C(C)=O | 295
[CH2]C(=O)NCC(O)CC: [CH2-]C(=O)NCC(O)CC | 195
C[C](CN(C)C)C(=O)NC[N+](=O)[O-]: C[C-](CN(C)C)C(=O)NC[N+](=O)[O-] | 178
CC(CN(C)C)C(=O)[N]C[N+](=O)[O-]: CC(CN(C)C)C(=O)[N-]C[N+](=O)[O-] | 324
CCc1ccc(C([NH])=O)nn1: CCc1ccc(C([NH-])=O)nn1 | 300
COCCO[CH]C(=O)O: COCCO[CH-]C(=O)O | 156
COCCOCC([O])=O: COCCOCC(=O)[O-] | 347